**Castle cut from silicon, H86Si56, heated, 1.5 ps at each temperature, computed**

temperature (K): 300, 700, 1100, 1600, 2200
bonds left from before heating: 100%, 100%, 100%, 100%, 100%
pieces: 1, 1, 1, 1, 1
outcome: holds its shape, holds its shape, bends but holds, bends but holds, bends but holds

* * *

**Cup cut from zinc oxide, Zn22O22, heated, 1.5 ps at each temperature**

| temperature (K) | bonds left from before heating | pieces | outcome |
| --- | --- | --- | --- |
| 300 | 97% | 1 | bends but holds |
| 700 | 88% | 1 | bends but holds |
| 1100 | 85% | 1 | rearranges |
| 1600 | 75% | 1 | rearranges |
| 2200 | 71% | 1 | rearranges |

* * *

**Rocket cut from magnesium oxide, Mg22O22**

Root-mean-square spreads of the atoms along three axes (Å): as cut 4.6 × 2.0 × 1.8, relaxed 4.6 × 2.2 × 1.3

Energy released: 22.9 eV, ±2%

As cut (Å):
Mg (-4.13, -4.18, -4.16); O (-4.12, -4.13, -2.11); O (-4.16, 4.16, -2.08); O (-2.09, -4.17, -4.17); Mg (-2.08, -4.16, -2.11); O (-2.09, -2.12, -2.12); Mg (-2.09, -2.09, -0.04); Mg (-2.08, 0.02, -2.05); O (-2.07, 0.02, 0.00); Mg (-2.06, 0.02, 2.11); O (-2.08, 0.03, 4.18); Mg (-2.09, 0.00, 6.22); O (-2.05, -0.02, 8.26); Mg (-2.07, -0.01, 10.40); O (-2.06, 2.07, -2.07); Mg (-2.05, 2.05, 0.03); O (-2.08, 2.08, 2.07); Mg (-2.09, 2.09, 4.15); O (-2.10, 2.06, 6.21); Mg (-2.08, 2.07, 8.32); Mg (-2.10, 4.16, -2.06); O (0.02, -2.05, -0.04); Mg (-0.01, -2.06, 2.08); O (0.00, -2.12, 4.17); Mg (-0.02, -2.07, 6.25); O (-0.02, -2.09, 8.31); O (0.03, 0.04, -2.08); Mg (-0.01, 0.00, -0.04); O (-0.02, 0.02, 2.06); Mg (0.01, 0.04, 4.19); O (-0.02, 0.01, 6.23); Mg (0.02, -0.03, 8.32); O (0.01, 0.03, 10.42); Mg (-0.03, -0.00, 12.51); O (-0.02, 2.06, 0.03); Mg (-0.01, 2.07, 2.08); O (0.02, 2.08, 4.15); Mg (-0.00, 2.07, 6.23); O (0.00, 2.10, 8.31); Mg (-0.00, 2.10, 10.38); Mg (2.07, 0.02, -2.09); O (2.08, 0.02, -0.03); Mg (4.18, -0.03, -4.14); O (4.16, 0.02, -2.09)

Relaxed (Å):
Mg (-5.04, -4.74, -4.44); O (-4.09, -4.99, -2.91); O (-0.97, 3.64, -4.45); O (-4.72, -2.96, -4.30); Mg (-3.65, -3.10, -2.69); O (-2.69, -2.01, -1.59); Mg (-1.32, -2.12, -0.22); Mg (-2.29, -0.12, -1.42); O (-1.87, -0.29, 0.52); Mg (-1.63, 0.01, 2.40); O (-1.79, 0.07, 4.31); Mg (-1.89, 0.28, 6.20); O (-2.24, 0.37, 8.10); Mg (-1.75, -1.03, 9.34); O (-2.10, 1.78, -1.48); Mg (-1.33, 1.72, 0.31); O (-1.43, 2.00, 2.24); Mg (-1.44, 2.09, 4.16); O (-1.62, 2.32, 6.08); Mg (-1.73, 2.21, 7.97); Mg (-1.17, 2.63, -2.87); O (0.08, -2.56, 0.97); Mg (0.46, -2.33, 2.78); O (0.52, -2.21, 4.65); Mg (0.21, -2.02, 6.49); O (-0.43, -1.86, 8.24); O (-0.27, -0.58, -1.21); Mg (0.79, -0.66, 0.59); O (0.44, -0.34, 2.52); Mg (0.32, -0.19, 4.45); O (0.25, 0.02, 6.39); Mg (0.17, 0.06, 8.32); O (-0.26, 0.21, 10.27); Mg (-0.73, -0.42, 11.99); O (0.64, 1.52, 0.41); Mg (0.59, 1.69, 2.33); O (0.59, 1.90, 4.29); Mg (0.38, 2.02, 6.22); O (0.22, 2.13, 8.25); Mg (0.24, 2.09, 10.19); Mg (1.16, 1.03, -1.39); O (2.44, -0.24, -0.50); Mg (0.75, 3.12, -4.40); O (0.81, 2.08, -2.89)